## Calculated electron affinities of radicals (isolated molecules, 298.15 K, ±0.5 kcal/mol)

radical,anion,electron affinity (kcal/mol)
[CH2]C(=O)NCBNC(C)=O,[CH2-]C(=O)NCBNC(C)=O,45.1